Computed weakest bonds of unstable molecules (isolated molecules, 298.15 K, ±2 kJ/mol)

molecule: weakest bond, bond dissociation enthalpy (kJ/mol)
COCc1cccc(N[N+](=O)[O-])c1: N-N, 145.7